Geometry, calculated (isolated molecules, Å, at the energy minimum)

19
C6H9NO3
H 0.9901 -0.0359 2.3734
C 0.4541 0.1646 1.4433
C 0.0765 -0.8153 -0.8710
H -1.0520 2.4086 0.9286
O -2.0219 -1.4001 0.1807
H 0.3380 3.4644 0.3205
C -1.4239 -0.9593 -0.7630
N 0.5405 -1.9544 -1.7461
C 0.8513 1.5082 0.9165
H 1.8552 -0.9899 0.2727
H 1.9026 1.6467 0.6831
C 0.7812 -0.9697 0.4682
H -0.6103 0.1548 1.6769
O -2.0220 -0.5577 -1.8983
H 0.5007 -1.9267 0.9070
H 0.3340 0.1191 -1.3679
H -2.9674 -0.7242 -1.7893
C 0.0025 2.5132 0.7071
O 1.4709 -1.6464 -2.4423

Structure: C=CCC[C@@H](N=O)C(=O)O